## Computed conformers (isolated molecules, atoms numbered as in the SMILES, hydrogens last, machine-learned potential, ±0.004 eV)

### C#CCNCN(C)C

conformer: shape, energy above the lowest (eV)
1: C2-C3-N4-C5 -64°; C3-N4-C5-N6 -73°; N4-C5-N6-C7 -69°, 0.000
2: C2-C3-N4-C5 59°; C3-N4-C5-N6 178°; N4-C5-N6-C7 168°, 0.031
3: C2-C3-N4-C5 -173°; C3-N4-C5-N6 -72°; N4-C5-N6-C7 -67°, 0.056
4: C2-C3-N4-C5 -61°; C3-N4-C5-N6 -170°; N4-C5-N6-C7 -65°, 0.080
5: C2-C3-N4-C5 -175°; C3-N4-C5-N6 -180°; N4-C5-N6-C7 68°, 0.091

### OCC[C@@H]1CC[C@@H]1c1ccc(C(F)(F)F)cc1

1: H18-O1-C2-C3 179°; O1-C2-C3-C4 -64°; C2-C3-C4-C5 -77°; C6-C7-C8-C9 -165°; C10-C11-C12-F13 91°, 0.000
2: H18-O1-C2-C3 180°; O1-C2-C3-C4 62°; C2-C3-C4-C5 179°; C6-C7-C8-C9 -31°; C10-C11-C12-F13 -151°, 0.007
3: H18-O1-C2-C3 -177°; O1-C2-C3-C4 61°; C2-C3-C4-C5 -178°; C6-C7-C8-C9 158°; C10-C11-C12-F13 89°, 0.011
4: H18-O1-C2-C3 59°; O1-C2-C3-C4 176°; C2-C3-C4-C5 -77°; C6-C7-C8-C9 9°; C10-C11-C12-F13 91°, 0.022
5: H18-O1-C2-C3 64°; O1-C2-C3-C4 -179°; C2-C3-C4-C5 -179°; C6-C7-C8-C9 -28°; C10-C11-C12-F13 -153°, 0.022

### CC(C)(C)C[C@@H](N=O)c1cccs1

1: C1-C2-C5-C6 -56°; C2-C5-C6-N7 167°; C5-C6-N7-O8 -119°; C5-C6-C9-C10 135°, 0.000
2: C1-C2-C5-C6 67°; C2-C5-C6-N7 83°; C5-C6-N7-O8 -136°; C5-C6-C9-C10 143°, 0.006
3: C1-C2-C5-C6 66°; C2-C5-C6-N7 79°; C5-C6-N7-O8 41°; C5-C6-C9-C10 137°, 0.038
4: C1-C2-C5-C6 -170°; C2-C5-C6-N7 166°; C5-C6-N7-O8 11°; C5-C6-C9-C10 132°, 0.039
5: C1-C2-C5-C6 -180°; C2-C5-C6-N7 158°; C5-C6-N7-O8 14°; C5-C6-C9-C10 143°, 0.042

### COc1ccc([C@@H](O)CC(=O)C[C@@H]2CO2)cc1

1: C1-O2-C3-C4 179°; C5-C6-C7-O8 -24°; C6-C7-O8-H24 -178°; C6-C7-C9-C10 176°; C7-C9-C10-O11 14°; hydrogen bond O8-H···O11 2.06 Å, 0.000
2: C1-O2-C3-C4 180°; C5-C6-C7-O8 -34°; C6-C7-O8-H24 -177°; C6-C7-C9-C10 178°; C7-C9-C10-O11 9°; hydrogen bond O8-H···O11 2.07 Å, 0.028
3: C1-O2-C3-C4 -1°; C5-C6-C7-O8 133°; C6-C7-O8-H24 -51°; C6-C7-C9-C10 66°; C7-C9-C10-O11 24°, 0.033
4: C1-O2-C3-C4 0°; C5-C6-C7-O8 -22°; C6-C7-O8-H24 -175°; C6-C7-C9-C10 -179°; C7-C9-C10-O11 0°; hydrogen bond O8-H···O11 2.08 Å, 0.035
5: C1-O2-C3-C4 1°; C5-C6-C7-O8 -22°; C6-C7-O8-H24 -176°; C6-C7-C9-C10 178°; C7-C9-C10-O11 8°; hydrogen bond O8-H···O11 2.08 Å, 0.046